**Bond dissociation enthalpy by substituent, computed (isolated molecules, 298.15 K, ±0.5 kcal/mol)**

| substituent | molecule | product | bond dissociation enthalpy (kcal/mol) |
| --- | --- | --- | --- |
| formyl | O=CCc1cccc(C2CO2)c1 | O=CCc1cc[c]c(C2CO2)c1 + [H] | 113.3 |
| methylsulfonyl | CS(=O)(=O)Cc1cccc(C2CO2)c1 | CS(=O)(=O)Cc1cc[c]c(C2CO2)c1 + [H] | 113.3 |
| trimethylsilyl | C[Si](C)(C)Cc1cccc(C2CO2)c1 | C[Si](C)(C)Cc1cc[c]c(C2CO2)c1 + [H] | 113.3 |
| amino | NCc1cccc(C2CO2)c1 | NCc1cc[c]c(C2CO2)c1 + [H] | 113.2 |
| H | Cc1cccc(C2CO2)c1 | Cc1cc[c]c(C2CO2)c1 + [H] | 113.2 |
| fluoromethyl | FCCc1cccc(C2CO2)c1 | FCCc1cc[c]c(C2CO2)c1 + [H] | 113.2 |
| ethyl | CCCc1cccc(C2CO2)c1 | CCCc1cc[c]c(C2CO2)c1 + [H] | 113.2 |
| chloromethyl | ClCCc1cccc(C2CO2)c1 | ClCCc1cc[c]c(C2CO2)c1 + [H] | 113.3 |
| chloro | ClCc1cccc(C2CO2)c1 | ClCc1cc[c]c(C2CO2)c1 + [H] | 113.2 |
| acetamido | CC(=O)NCc1cccc(C2CO2)c1 | CC(=O)NCc1cc[c]c(C2CO2)c1 + [H] | 113.1 |
| allyl | C=CCCc1cccc(C2CO2)c1 | C=CCCc1cc[c]c(C2CO2)c1 + [H] | 113.1 |

| substituent | molecule | product | bond dissociation enthalpy (kcal/mol) |
| --- | --- | --- | --- |
| carboxy | NCCC(=O)Nc1cccc(C(=O)O)c1 | NCCC(=O)Nc1cc[c]c(C(=O)O)c1 + [H] | 114.5 |
| acetoxy | CC(=O)Oc1cccc(NC(=O)CCN)c1 | CC(=O)Oc1[c]ccc(NC(=O)CCN)c1 + [H] | 114.8 |
| mercapto | NCCC(=O)Nc1cccc(S)c1 | NCCC(=O)Nc1cc[c]c(S)c1 + [H] | 113.9 |
| isopropyl | CC(C)c1cccc(NC(=O)CCN)c1 | CC(C)c1[c]ccc(NC(=O)CCN)c1 + [H] | 112.9 |
| aminomethyl | NCCC(=O)Nc1cccc(CN)c1 | NCCC(=O)Nc1cc[c]c(CN)c1 + [H] | 113.1 |
| ethynyl | C#Cc1cccc(NC(=O)CCN)c1 | C#Cc1[c]ccc(NC(=O)CCN)c1 + [H] | 114.2 |
| H | NCCC(=O)Nc1ccccc1 | NCCC(=O)Nc1cc[c]cc1 + [H] | 113.3 |
| methylthio | CSc1cccc(NC(=O)CCN)c1 | CSc1[c]ccc(NC(=O)CCN)c1 + [H] | 113.7 |
| trifluoromethyl | NCCC(=O)Nc1cccc(C(F)(F)F)c1 | NCCC(=O)Nc1cc[c]c(C(F)(F)F)c1 + [H] | 114.7 |
| methyl | Cc1cccc(NC(=O)CCN)c1 | Cc1[c]ccc(NC(=O)CCN)c1 + [H] | 113.2 |
| fluoro | NCCC(=O)Nc1cccc(F)c1 | NCCC(=O)Nc1cc[c]c(F)c1 + [H] | 115.8 |
| amino | NCCC(=O)Nc1cccc(N)c1 | NCCC(=O)Nc1cc[c]c(N)c1 + [H] | 113.8 |
| bromo | NCCC(=O)Nc1cccc(Br)c1 | NCCC(=O)Nc1cc[c]c(Br)c1 + [H] | 114.6 |
| cyano | N#Cc1cccc(NC(=O)CCN)c1 | N#Cc1[c]ccc(NC(=O)CCN)c1 + [H] | 115.1 |
| methylsulfonyl | CS(=O)(=O)c1cccc(NC(=O)CCN)c1 | CS(=O)(=O)c1[c]ccc(NC(=O)CCN)c1 + [H] | 114.8 |
| vinyl | C=Cc1cccc(NC(=O)CCN)c1 | C=Cc1[c]ccc(NC(=O)CCN)c1 + [H] | 113.5 |
| nitro | NCCC(=O)Nc1cccc([N+](=O)[O-])c1 | NCCC(=O)Nc1cc[c]c([N+](=O)[O-])c1 + [H] | 116.1 |
| chloro | NCCC(=O)Nc1cccc(Cl)c1 | NCCC(=O)Nc1cc[c]c(Cl)c1 + [H] | 115.1 |
| dimethylamino | CN(C)c1cccc(NC(=O)CCN)c1 | CN(C)c1[c]ccc(NC(=O)CCN)c1 + [H] | 111.8 |
| hydroxymethyl | NCCC(=O)Nc1cccc(CO)c1 | NCCC(=O)Nc1cc[c]c(CO)c1 + [H] | 113.3 |

| substituent | molecule | product | bond dissociation enthalpy (kcal/mol) |
| --- | --- | --- | --- |
| fluoro | CS(=O)(=O)OCC(=O)NCF | CS(=O)(=O)OCC([NH])=O + [CH2]F | 102.8 |
| aminomethyl | CS(=O)(=O)OCC(=O)NCCN | CS(=O)(=O)OCC([NH])=O + [CH2]CN | 99.8 |
| vinyl | C=CCNC(=O)COS(C)(=O)=O | [CH2]C=C + CS(=O)(=O)OCC([NH])=O | 83.4 |
| trifluoromethyl | CS(=O)(=O)OCC(=O)NCC(F)(F)F | CS(=O)(=O)OCC([NH])=O + [CH2]C(F)(F)F | 99.3 |
| isopropyl | CC(C)CNC(=O)COS(C)(=O)=O | [CH2]C(C)C + CS(=O)(=O)OCC([NH])=O | 99.5 |
| H | CNC(=O)COS(C)(=O)=O | [CH3] + CS(=O)(=O)OCC([NH])=O | 97.4 |
| acetoxy | CC(=O)OCNC(=O)COS(C)(=O)=O | [CH2]OC(C)=O + CS(=O)(=O)OCC([NH])=O | 102.3 |